Proton affinities (calculated, isolated molecules, 298.15 K, ±1.9 kJ/mol):

NC(=O)c1cocc1S

ion formed: atom | proton affinity (kJ/mol)
NC(=[OH+])c1cocc1S: O | 884

CN(CO)C(=O)CF

CN(CO)C(=[OH+])CF: O | 877

CCC=CNC(C)=O

CCC=CNC(C)=[OH+]: O | 897